Calculated reaction enthalpies from bond strengths (isolated molecules, 298.15 K, bond dissociation enthalpies in kcal/mol, from a machine-learned potential, ±0.7 kcal/mol)

COc1ccc(-c2ccc(P(C)C)cc2)cc1 + hydrogen chloride, Cl -> CP(C)c1ccc(-c2ccc(OCCl)cc2)cc1 + hydrogen, [H][H]; broken C-H in COc1ccc(-c2ccc(P(C)C)cc2)cc1 97.7, Cl-H in hydrogen chloride, Cl 103.0; formed C-Cl in CP(C)c1ccc(-c2ccc(OCCl)cc2)cc1 82.4, H-H in hydrogen, [H][H] 104.1; ΔH 200.7 - 186.5 = 14.2 kcal/mol